## Calculated conformers (gas phase, atoms numbered as in the SMILES, hydrogens last, from a machine-learned potential, ±0.4 kJ/mol)

### O=C(Oc1csc([N+](=O)[O-])n1)C1CCCCC1

conformer: shape | relative energy (kJ/mol)
- 1: O1-C2-O3-C4 -3°; C2-O3-C4-C5 4°; S6-C7-N8-O9 180°; O1-C2-C12-C13 -17°; C2 on C12 equatorial | 0.0
- 2: O1-C2-O3-C4 0°; C2-O3-C4-C5 -1°; S6-C7-N8-O9 0°; O1-C2-C12-C13 105°; C2 on C12 equatorial | 0.0
- 3: O1-C2-O3-C4 0°; C2-O3-C4-C5 1°; S6-C7-N8-O9 -179°; O1-C2-C12-C13 -119°; C2 on C12 equatorial | 1.9

### FC(F)(F)O[P@@H]Cc1ccc(C(F)(F)F)cc1

- 1: F1-C2-O5-P6 66°; C2-O5-P6-C7 103°; O5-P6-C7-C8 47°; P6-C7-C8-C9 89°; C10-C11-C12-F13 87° | 0.0
- 2: F1-C2-O5-P6 -175°; C2-O5-P6-C7 112°; O5-P6-C7-C8 162°; P6-C7-C8-C9 78°; C10-C11-C12-F13 -151° | 0.1
- 3: F1-C2-O5-P6 -178°; C2-O5-P6-C7 131°; O5-P6-C7-C8 -73°; P6-C7-C8-C9 99°; C10-C11-C12-F13 -147° | 0.7
- 4: F1-C2-O5-P6 -59°; C2-O5-P6-C7 131°; O5-P6-C7-C8 -76°; P6-C7-C8-C9 95°; C10-C11-C12-F13 -30° | 0.7
- 5: F1-C2-O5-P6 57°; C2-O5-P6-C7 -79°; O5-P6-C7-C8 168°; P6-C7-C8-C9 82°; C10-C11-C12-F13 147° | 1.1

### C=CO[C@@H](/C=C\Br)OC(F)(F)F

- 1: C1-C2-O3-C4 5°; C2-O3-C4-C5 163°; O3-C4-C5-C6 -126°; O3-C4-O8-C9 155°; C4-O8-C9-F10 -180° | 0.0
- 2: C1-C2-O3-C4 -6°; C2-O3-C4-C5 84°; O3-C4-C5-C6 -135°; O3-C4-O8-C9 91°; C4-O8-C9-F10 64° | 0.5
- 3: C1-C2-O3-C4 173°; C2-O3-C4-C5 169°; O3-C4-C5-C6 -125°; O3-C4-O8-C9 138°; C4-O8-C9-F10 58° | 0.6
- 4: C1-C2-O3-C4 10°; C2-O3-C4-C5 161°; O3-C4-C5-C6 -151°; O3-C4-O8-C9 -50°; C4-O8-C9-F10 -163° | 3.3
- 5: C1-C2-O3-C4 157°; C2-O3-C4-C5 -60°; O3-C4-C5-C6 -120°; O3-C4-O8-C9 88°; C4-O8-C9-F10 61° | 5.0